Computed heats of reaction (isolated molecules, 298.15 K, machine-learned potential, ±0.03 eV)

reaction: type, heat of reaction (eV), Gibbs energy of reaction (eV), log10 K
CC(=O)Nc1cc(CN)no1 + methane (C) = ethane (CC) + NCc1cc(NC=O)on1: exchange of groups with methane, 0.469, 0.457, -7.7
CC(=O)Nc1cc(CN)no1 + nitric acid (O[N+](=O)[O-]) = CC(=O)Nc1onc(CN)c1[N+](=O)[O-] + water (O): nitration of the aromatic ring with nitric acid, -1.198, -1.068, 18.1
CC(=O)Nc1cc(CN)no1 + water (O) = acetic acid (CC(=O)O) + NCc1cc(N)on1: hydrolysis of the C(=O)-N bond, 0.042, -0.015, 0.3
CC(=O)Nc1cc(CN)no1 + chlorine (ClCl) = NCc1cc(NC(=O)CCl)on1 + hydrogen chloride (Cl): chlorination of a saturated carbon, -1.126, -1.072, 18.1
CC(=O)Nc1cc(CN)no1 + chlorine (ClCl) = CC(=O)Nc1cc(C(N)Cl)no1 + hydrogen chloride (Cl): chlorination of a saturated carbon, -1.405, -1.364, 23.1
CC(=O)Nc1cc(CN)no1 + methane (C) = CC(=O)Nc1cc(C)no1 + methylamine (CN): exchange of groups with methane, 0.138, 0.054, -0.9
CC(=O)Nc1cc(CN)no1 + chlorine (ClCl) = CC(=O)Nc1onc(CN)c1Cl + hydrogen chloride (Cl): chlorination of the aromatic ring, -0.985, -0.943, 15.9